Conformers, calculated (gas phase, atoms numbered as in the SMILES, hydrogens last, ±0.004 eV)

**C[S@@](=O)[C@@H](Cl)C[C@H]1CO1**

conformer  shape                                                  energy above the lowest (eV)
1          C1-S2-C4-Cl5 71°; S2-C4-C6-C7 174°; C4-C6-C7-C8 -135°  0.000
2          C1-S2-C4-Cl5 71°; S2-C4-C6-C7 -58°; C4-C6-C7-C8 96°    0.016
3          C1-S2-C4-Cl5 68°; S2-C4-C6-C7 172°; C4-C6-C7-C8 98°    0.045
4          C1-S2-C4-Cl5 69°; S2-C4-C6-C7 76°; C4-C6-C7-C8 87°     0.075
5          C1-S2-C4-Cl5 71°; S2-C4-C6-C7 -65°; C4-C6-C7-C8 -157°  0.080

**C[S@@](=O)[C@H](Cl)C[C@H]1CO1**

conformer  shape                                                   energy above the lowest (eV)
1          C1-S2-C4-Cl5 69°; S2-C4-C6-C7 -162°; C4-C6-C7-C8 91°    0.000
2          C1-S2-C4-Cl5 -52°; S2-C4-C6-C7 -64°; C4-C6-C7-C8 -134°  0.001
3          C1-S2-C4-Cl5 61°; S2-C4-C6-C7 -80°; C4-C6-C7-C8 -137°   0.039
4          C1-S2-C4-Cl5 -54°; S2-C4-C6-C7 -157°; C4-C6-C7-C8 -19°  0.041
5          C1-S2-C4-Cl5 -58°; S2-C4-C6-C7 68°; C4-C6-C7-C8 96°     0.058

**C=C/C=C(/CCl)C(=O)CC(=O)O**

conformer  shape                                                                                                                            energy above the lowest (eV)
1          C1-C2-C3-C4 -180°; C3-C4-C5-Cl6 114°; C3-C4-C7-O8 -27°; C4-C7-C9-C10 -167°; C7-C9-C10-O11 165°; hydrogen bond O12-H···O8 1.73 Å  0.000
2          C1-C2-C3-C4 179°; C3-C4-C5-Cl6 103°; C3-C4-C7-O8 35°; C4-C7-C9-C10 -81°; C7-C9-C10-O11 0°                                        0.016
3          C1-C2-C3-C4 180°; C3-C4-C5-Cl6 97°; C3-C4-C7-O8 37°; C4-C7-C9-C10 77°; C7-C9-C10-O11 10°                                         0.038
4          C1-C2-C3-C4 -176°; C3-C4-C5-Cl6 0°; C3-C4-C7-O8 -126°; C4-C7-C9-C10 75°; C7-C9-C10-O11 -2°                                       0.074

**C[C@@]12CCC[C@@H]1OCN2**

conformer  shape                    energy above the lowest (eV)
1          differs in other angles  0.000
2          differs in other angles  0.043
3          differs in other angles  0.103
4          differs in other angles  0.148

**COCC(=O)N(C)CO**

conformer  shape                                                                                                                      energy above the lowest (eV)
1          C1-O2-C3-C4 -70°; O2-C3-C4-O5 118°; C3-C4-N6-C7 169°; C4-N6-C8-O9 89°; N6-C8-O9-H20 -75°; hydrogen bond O9-H···O2 2.05 Å   0.000
2          C1-O2-C3-C4 -175°; O2-C3-C4-O5 126°; C3-C4-N6-C7 171°; C4-N6-C8-O9 92°; N6-C8-O9-H20 -69°; hydrogen bond O9-H···O2 2.07 Å  0.012
3          C1-O2-C3-C4 -66°; O2-C3-C4-O5 132°; C3-C4-N6-C7 -22°; C4-N6-C8-O9 68°; N6-C8-O9-H20 -70°; hydrogen bond O9-H···O5 2.27 Å   0.031
4          C1-O2-C3-C4 64°; O2-C3-C4-O5 -118°; C3-C4-N6-C7 -10°; C4-N6-C8-O9 66°; N6-C8-O9-H20 -70°; hydrogen bond O9-H···O5 2.23 Å   0.057
5          C1-O2-C3-C4 -74°; O2-C3-C4-O5 -2°; C3-C4-N6-C7 19°; C4-N6-C8-O9 -68°; N6-C8-O9-H20 70°                                     0.099

**CS(=O)(=O)[C@@H]1C[C@@H]2CCN[C@H]2[C@@H]1C(=O)N[C@H]1CCC[C@H]1Cl**

conformer  shape                                                                                                                   energy above the lowest (eV)
1          C1-S2-C5-C6 -150°; C11-C12-C13-O14 -168°; C12-C13-N15-C16 -176°; C13-N15-C16-C17 93°; hydrogen bond N15-H···N10 2.26 Å  0.000
2          C1-S2-C5-C6 -157°; C11-C12-C13-O14 173°; C12-C13-N15-C16 -175°; C13-N15-C16-C17 85°                                     0.004
3          C1-S2-C5-C6 -59°; C11-C12-C13-O14 128°; C12-C13-N15-C16 176°; C13-N15-C16-C17 162°; hydrogen bond N15-H···O4 2.16 Å     0.106
4          C1-S2-C5-C6 -60°; C11-C12-C13-O14 140°; C12-C13-N15-C16 -173°; C13-N15-C16-C17 113°                                     0.111
5          C1-S2-C5-C6 -47°; C11-C12-C13-O14 7°; C12-C13-N15-C16 174°; C13-N15-C16-C17 90°; hydrogen bond N15-H···O3 2.17 Å        0.137